# Computed reaction energies (isolated molecules, 298.15 K, ±3 kJ/mol)

| reaction | type | reaction enthalpy (kJ/mol) | ΔG (kJ/mol) |
| --- | --- | --- | --- |
| CP(CCl)COC(=O)O + Cl → CP(C)COC(=O)O + ClCl | reverse of the chlorination of a saturated carbon | 107.1 | 104.1 |
| Cc1coc([N+](=O)[O-])c1C(C)(C)C + O → Cc1cocc1C(C)(C)C + O[N+](=O)[O-] | reverse of the nitration of the aromatic ring with nitric acid | 89.2 | 80.1 |